Computed acidities (isolated molecules, 298.15 K, ±2 kJ/mol):

C#CCC=NOC(C)=O

{"ion_formed": "C#CCC=NOC([CH2-])=O", "atom": "C", "deprotonation_enthalpy_kj_per_mol": 1524}
{"ion_formed": "[C-]#CCC=NOC(C)=O", "atom": "C", "deprotonation_enthalpy_kj_per_mol": 1545}

CCc1ccc(S)s1

{"ion_formed": "CCc1ccc([S-])s1", "atom": "S", "deprotonation_enthalpy_kj_per_mol": 1408}